Calculated isomers (isolated molecules, 298.15 K):

**C6H13BO2 (±1.7 kJ/mol)**

{"isomer": "CC(C)BCCC(=O)O", "relative_enthalpy_kj_per_mol": 261.6}
{"isomer": "CC(=O)OBCC(C)C", "relative_enthalpy_kj_per_mol": 139.3}
{"isomer": "C/C(=C\\B(O)O)C(C)C", "relative_enthalpy_kj_per_mol": 0.0}

**C17H28FNOS2 (±1.3 kJ/mol)**

{"isomer": "CS[C@H]1NCC[C@H](CC(=O)[C@H]2CCC[C@@H]3SCC[C@H]32)C[C@@H]1F", "relative_enthalpy_kj_per_mol": 19.1}
{"isomer": "CS[C@H]1NCC[C@H](CC(=O)[C@@H]2CCC[C@H]3SCC[C@@H]32)C[C@H]1F", "relative_enthalpy_kj_per_mol": 15.5}
{"isomer": "CS[C@H]1NCC[C@H](CC(=O)[C@@H]2CCC[C@H]3SCC[C@H]32)C[C@H]1F", "relative_enthalpy_kj_per_mol": 13.8}
{"isomer": "CS[C@H]1NCC[C@H](CC(=O)[C@@H]2CCC[C@H]3SCC[C@H]32)C[C@@H]1F", "relative_enthalpy_kj_per_mol": 0.0}

**C6H14OSi (±0.8 kJ/mol)**

{"isomer": "COC[C@H]1CC[C@@H]1[SiH3]", "relative_enthalpy_kj_per_mol": 1.5}
{"isomer": "COC[C@H]1CC[C@H]1[SiH3]", "relative_enthalpy_kj_per_mol": 0.0}

**C8H13F3N2O (±1 kJ/mol)**

{"isomer": "CC(=O)[C@]1(N)NCCC[C@@H]1C(F)(F)F", "relative_enthalpy_kj_per_mol": 9.6}
{"isomer": "CC(=O)[C@]1(N)NCCC[C@H]1C(F)(F)F", "relative_enthalpy_kj_per_mol": 0.0}